## Calculated enthalpies of isomers (gas phase, 298.15 K)

### C13H21N5O2S2 (±0.04 eV)

{"isomer": "C[C@](C(=O)O)(c1nnc[nH]1)N(N)C[C@H]1CCSC[C@@H]2S[C@H]2C1", "delta_h_relative_to_the_lowest_isomer_listed_ev": 0.000}
{"isomer": "COC(=O)[C@H]1[C@@H](S)[C@H](C(C)C)Cc2nc(S)nnc2[C@@H]1NN", "delta_h_relative_to_the_lowest_isomer_listed_ev": 0.310}
{"isomer": "CN[C@H]1C[C@@H](N(CCO)c2nc(S)c(C#N)o2)SCC[C@@H]1N", "delta_h_relative_to_the_lowest_isomer_listed_ev": 0.131}
{"isomer": "C[C@H](CC(=O)[C@H]1C[C@H]2SCNC[C@@H]2CN1)[C@@H](O)c1nnns1", "delta_h_relative_to_the_lowest_isomer_listed_ev": 0.126}
{"isomer": "CCOCN(C[C@H](c1nnc[nH]1)[C@H](OC)SC)c1cscn1", "delta_h_relative_to_the_lowest_isomer_listed_ev": 0.176}

### C13H12N2OS (±0.012 eV)

{"isomer": "C(=N\\OCSc1ccccc1)/c1ccccn1", "delta_h_relative_to_the_lowest_isomer_listed_ev": 0.000}
{"isomer": "C(=N/OCSc1ccccc1)/c1ccccn1", "delta_h_relative_to_the_lowest_isomer_listed_ev": 0.101}